## Enthalpies of homolysis of C#Cc1ccc2ccc(C(=O)O)nc2c1, calculated (isolated molecules, 298.15 K, from a machine-learned potential, ±3 kJ/mol)

bond: radicals formed; enthalpy of homolysis (kJ/mol)
- C-C: C#Cc1ccc2cc[c]nc2c1 + O=[C]O; 425
- C-O: C#Cc1ccc2ccc([C]=O)nc2c1 + [OH] (hydroxyl radical); 472
- O-H: C#Cc1ccc2ccc(C([O])=O)nc2c1 + [H] (hydrogen atom); 473
- C-H: C#Cc1ccc2[c]cc(C(=O)O)nc2c1 + [H] (hydrogen atom); 473
- C-H: C#Cc1c[c]c2ccc(C(=O)O)nc2c1 + [H] (hydrogen atom); 475
- C-H: C#Cc1[c]cc2ccc(C(=O)O)nc2c1 + [H] (hydrogen atom); 479
- C-H: C#Cc1ccc2c[c]c(C(=O)O)nc2c1 + [H] (hydrogen atom); 486
- C-H: C#Cc1[c]c2nc(C(=O)O)ccc2cc1 + [H] (hydrogen atom); 487
- C-H: [C]#Cc1ccc2ccc(C(=O)O)nc2c1 + [H] (hydrogen atom); 552
- C-C: [C]#C + O=C(O)c1ccc2cc[c]cc2n1; 584